Calculated heats of reaction (gas phase, 298.15 K, from a machine-learned potential, ±3 kJ/mol):

reaction: reaction enthalpy (kJ/mol)
c1onc2c1NC2 + nitric acid, O[N+](=O)[O-] → O=[N+]([O-])c1onc2c1NC2 + water, O: -92
c1onc2c1NC2 + chlorine, ClCl → Clc1onc2c1NC2 + hydrogen chloride, Cl: -105
c1onc2c1NC2 + chlorine, ClCl → ClC1Nc2conc21 + hydrogen chloride, Cl: -117
c1onc2c1NCN2 + chlorine, ClCl → ClC1Nc2conc2N1 + hydrogen chloride, Cl: -156
c1onc2c1NCN2 + chlorine, ClCl → Clc1onc2c1NCN2 + hydrogen chloride, Cl: -110
c1onc2c1NCN2 + nitric acid, O[N+](=O)[O-] → O=[N+]([O-])c1onc2c1NCN2 + water, O: -108
c1onc2cc3c(cc12)CCCCC3 + chlorine, ClCl → Clc1c2c(cc3nocc13)CCCCC2 + hydrogen chloride, Cl: -121
c1onc2cc3c(cc12)CCCCC3 + chlorine, ClCl → ClC1CCCCc2cc3nocc3cc21 + hydrogen chloride, Cl: -123
c1onc2cc3c(cc12)CCCCC3 + nitric acid, O[N+](=O)[O-] → O=[N+]([O-])c1c2c(cc3conc13)CCCCC2 + water, O: -97
c1onc2cc3c(cc12)CCCCC3 + chlorine, ClCl → Clc1onc2cc3c(cc12)CCCCC3 + hydrogen chloride, Cl: -112
c1onc2cc3c(cc12)CCCCC3 + nitric acid, O[N+](=O)[O-] → O=[N+]([O-])c1c2c(cc3nocc13)CCCCC2 + water, O: -107
c1onc2cc3c(cc12)CCCCC3 + chlorine, ClCl → ClC1CCc2cc3conc3cc2CC1 + hydrogen chloride, Cl: -134
c1scc2c1CCC1CCCCC21 + chlorine, ClCl → Clc1scc2c1C1CCCCC1CC2 + hydrogen chloride, Cl: -107
c1scc2c1CCC1CCCCC21 + chlorine, ClCl → Clc1scc2c1CCC1CCCCC21 + hydrogen chloride, Cl: -113
c1scc2c1CCC1CCCCC21 + chlorine, ClCl → ClC1CCCC2CCc3cscc3C12 + hydrogen chloride, Cl: -131
c1scc2c1CCC1CCCCC21 + chlorine, ClCl → ClC1CCC2c3cscc3CCC2C1 + hydrogen chloride, Cl: -135
c1scc2c1CCC1CCCCC21 + nitric acid, O[N+](=O)[O-] → O=[N+]([O-])c1scc2c1C1CCCCC1CC2 + water, O: -112
c1scc2c1CCC1CCCCC21 + nitric acid, O[N+](=O)[O-] → O=[N+]([O-])c1scc2c1CCC1CCCCC21 + water, O: -119
c1scc2c1CCC2 + nitric acid, O[N+](=O)[O-] → O=[N+]([O-])c1scc2c1CCC2 + water, O: -118
c1scc2c1CCC2 + chlorine, ClCl → Clc1scc2c1CCC2 + hydrogen chloride, Cl: -110
c1scc2c1CCC2 + chlorine, ClCl → ClC1CCc2cscc21 + hydrogen chloride, Cl: -128
c1scc2c1CCC2 + chlorine, ClCl → ClC1Cc2cscc2C1 + hydrogen chloride, Cl: -129
c1scc2c1CCCC2 + chlorine, ClCl → ClC1CCc2cscc2C1 + hydrogen chloride, Cl: -133
c1scc2c1CCCC2 + nitric acid, O[N+](=O)[O-] → O=[N+]([O-])c1scc2c1CCCC2 + water, O: -118
c1scc2c1CCCC2 + chlorine, ClCl → Clc1scc2c1CCCC2 + hydrogen chloride, Cl: -112
c1scc2c1CCCC2 + chlorine, ClCl → ClC1CCCc2cscc21 + hydrogen chloride, Cl: -129
c1scc2c1CCCN2 + nitric acid, O[N+](=O)[O-] → O=[N+]([O-])c1scc2c1CCCN2 + water, O: -119
c1scc2c1CCCN2 + nitric acid, O[N+](=O)[O-] → O=[N+]([O-])c1scc2c1NCCC2 + water, O: -146
c1scc2c1CCCN2 + chlorine, ClCl → ClC1CCNc2cscc21 + hydrogen chloride, Cl: -129
c1scc2c1CCCN2 + chlorine, ClCl → Clc1scc2c1CCCN2 + hydrogen chloride, Cl: -113
c1scc2c1CCCN2 + chlorine, ClCl → Clc1scc2c1NCCC2 + hydrogen chloride, Cl: -114
c1scc2c1CCCN2 + chlorine, ClCl → ClC1CNc2cscc2C1 + hydrogen chloride, Cl: -130